**Heats of reaction, calculated (isolated molecules, 298.15 K, machine-learned potential, ±0.03 eV)**

reaction                                           reaction enthalpy (eV)
COC1CC(=O)OC1=O + ClCl → COC1(Cl)CC(=O)OC1=O + Cl  -1.291
COC1CC(=O)OC1=O + ClCl → COC1C(=O)OC(=O)C1Cl + Cl  -1.011